**Calculated bonds broken and formed (gas phase, 298.15 K, bond dissociation enthalpies in kJ/mol, machine-learned potential, ±2 kJ/mol)**

CC(=O)Nc1ccnc([N+](=O)[O-])n1 + water (O) -> O=[N+]([O-])c1nccc(NO)n1 + acetaldehyde (CC=O); broken N-C in CC(=O)Nc1ccnc([N+](=O)[O-])n1 388.4, O-H in water (O) 496.4; formed N-O in O=[N+]([O-])c1nccc(NO)n1 247.2, C-H in acetaldehyde (CC=O) 372.9; ΔH 884.8 - 620.1 = 264.7 kJ/mol

CC(=O)C1=CCCS1(=O)=O + hydrogen chloride (Cl) -> O=C(CCl)C1=CCCS1(=O)=O + hydrogen ([H][H]); broken C-H in CC(=O)C1=CCCS1(=O)=O 401.8, Cl-H in hydrogen chloride (Cl) 431.1; formed C-Cl in O=C(CCl)C1=CCCS1(=O)=O 310.2, H-H in hydrogen ([H][H]) 435.4; ΔH 832.9 - 745.6 = 87.3 kJ/mol

Nc1ncc(Cl)cn1 + chloromethane (CCl) -> methane (C) + Nc1ncc(Cl)c(Cl)n1; broken H-C in Nc1ncc(Cl)cn1 450.8, C-Cl in chloromethane (CCl) 349.7; formed H-C in methane (C) 438.0, C-Cl in Nc1ncc(Cl)c(Cl)n1 385.0; ΔH 800.5 - 823.0 = -22.5 kJ/mol

CC(=O)C(C)(C)CN + hydrogen chloride (Cl) -> chloromethane (CCl) + CC(=O)C(C)CN; broken C-C in CC(=O)C(C)(C)CN 334.7, Cl-H in hydrogen chloride (Cl) 431.1; formed C-Cl in chloromethane (CCl) 349.7, C-H in CC(=O)C(C)CN 378.0; ΔH 765.8 - 727.7 = 38.1 kJ/mol

N#CCC=NCO + hydrogen bromide (Br) -> N#CCBr + C=NCO; broken C-C in N#CCC=NCO 348.4, Br-H in hydrogen bromide (Br) 364.7; formed C-Br in N#CCBr 242.7, C-H in C=NCO 408.0; ΔH 713.1 - 650.7 = 62.4 kJ/mol